**Bonds broken and formed (computed, gas phase, 298.15 K, bond dissociation enthalpies in kcal/mol, from a machine-learned potential, ±0.4 kcal/mol)**

CCCCc1ccco1 + methane (C) → propane (CCC) + 2-ethylfuran (CCc1ccco1): ΔH 2.9 kcal/mol
  broken: C-C in CCCCc1ccco1 89.4, C-H in methane (C) 104.7
  formed: C-C in propane (CCC) 89.0, C-H in 2-ethylfuran (CCc1ccco1) 102.2

CCCCl + chloromethane (CCl) → CC(C)CCl + hydrogen chloride (Cl): ΔH -9.2 kcal/mol
  broken: C-H in CCCCl 97.7, C-Cl in chloromethane (CCl) 83.6
  formed: C-C in CC(C)CCl 87.5, H-Cl in hydrogen chloride (Cl) 103.0

CCCF + hydrogen chloride (Cl) → chloromethane (CCl) + CCF: ΔH 7.2 kcal/mol
  broken: C-C in CCCF 90.7, Cl-H in hydrogen chloride (Cl) 103.0
  formed: C-Cl in chloromethane (CCl) 83.6, C-H in CCF 102.9

CCCN + hydrogen peroxide (OO) → NCCCO + water (O): ΔH -64.1 kcal/mol
  broken: C-H in CCCN 101.4, O-O in hydrogen peroxide (OO) 50.1
  formed: C-O in NCCCO 97.0, H-O in water (O) 118.6